## Isomers, computed (gas phase, 298.15 K)

### C16H16F3N3O (±4 kJ/mol)

| isomer | enthalpy above the lowest of these (kJ/mol) |
| --- | --- |
| CC(C)N(C)c1ccn(C#Cc2cccc(OC(F)(F)F)c2)n1 | 215.1 |
| C[C@H](C[C@@H](F)c1cc(C(F)F)ncn1)c1ccc(/C=N/O)cc1 | 107.7 |
| CC(C)(C)c1ccnnc1NC(=O)c1ccccc1C(F)(F)F | 0.0 |

### C11H18F3NO5S (±1.3 kJ/mol)

| isomer | enthalpy above the lowest of these (kJ/mol) |
| --- | --- |
| CC[C@](C)(COC(F)(F)F)[C@@]1(C(=O)OC)C[C@H]1S(N)(=O)=O | 35.0 |
| CC[C@](C)(COC(F)(F)F)[C@]1(C(=O)OC)C[C@@H]1S(N)(=O)=O | 30.6 |
| CC[C@](C)(COC(F)(F)F)[C@]1(C(=O)OC)C[C@H]1S(N)(=O)=O | 1.2 |
| CC[C@](C)(COC(F)(F)F)[C@@]1(C(=O)OC)C[C@@H]1S(N)(=O)=O | 0.0 |

### C18H26O3S2 (±1.4 kJ/mol)

| isomer | enthalpy above the lowest of these (kJ/mol) |
| --- | --- |
| CO[C@]12CCC[C@@H]1[C@]1(COc3ccoc3)SCC[C@@]1(C)CSC2 | 33.0 |
| CO[C@]12CCC[C@H]1[C@@]1(COc3ccoc3)SCC[C@]1(C)CSC2 | 19.8 |
| CO[C@]12CCC[C@H]1[C@@]1(COc3ccoc3)SCC[C@@]1(C)CSC2 | 4.8 |
| CO[C@]12CCC[C@@H]1[C@]1(COc3ccoc3)SCC[C@]1(C)CSC2 | 0.0 |

### C10H7F3N2O (±1.1 kJ/mol)

| isomer | enthalpy above the lowest of these (kJ/mol) |
| --- | --- |
| N#Cc1ccc(C/C(=N/O)C(F)(F)F)cc1 | 10.9 |
| N#Cc1ccc(C/C(=N\O)C(F)(F)F)cc1 | 0.0 |

### C7H15NOSi (±0.8 kJ/mol)

| isomer | enthalpy above the lowest of these (kJ/mol) |
| --- | --- |
| CC(=O)/C=N\C[Si](C)(C)C | 22.7 |
| CC(=O)/C=N/C[Si](C)(C)C | 0.0 |

### C10H11BrN4OS (±1.1 kJ/mol)

| isomer | enthalpy above the lowest of these (kJ/mol) |
| --- | --- |
| N#Cn1cncc1C[C@H]1C[C@@H](Br)S[C@H]1C(N)=O | 11.4 |
| N#Cn1cncc1C[C@H]1C[C@H](Br)S[C@H]1C(N)=O | 10.1 |
| N#Cn1cncc1C[C@H]1C[C@@H](Br)S[C@@H]1C(N)=O | 9.7 |
| N#Cn1cncc1C[C@H]1C[C@H](Br)S[C@@H]1C(N)=O | 0.0 |

### C5H7FN2 (±1.5 kJ/mol)

| isomer | enthalpy above the lowest of these (kJ/mol) |
| --- | --- |
| [N-]=[N+]=CC/C=C/CF | 239.8 |
| N#CC[C@H]1N[C@@H]1CF | 134.7 |
| N#CC/C=N/CCF | 91.8 |
| CCn1cc(F)cn1 | 88.9 |
| CN(/C=C/C#N)CF | 85.1 |
| CCc1cc(F)n[nH]1 | 50.8 |
| NCc1ccc(F)[nH]1 | 45.8 |
| N#C[C@]1(F)CCCN1 | 37.1 |
| CCc1c[nH]c(F)n1 | 0.8 |
| CCc1nc(F)c[nH]1 | 0.0 |

### C5H10N4 (±1.7 kJ/mol)

| isomer | enthalpy above the lowest of these (kJ/mol) |
| --- | --- |
| CC(C)(C)n1cnnn1 | 42.4 |
| CC(C)(C)c1nn[nH]n1 | 28.3 |
| Cc1nnc(N(C)C)[nH]1 | 0.0 |